Calculated positions (Å), relaxed positions (Å), forces (meV/Å, ±9) and work on the way back, half of force times distance (meV), distorted molecules. Atoms in the order of the SMILES, hydrogens last

C=C[C@@H](S)O/C=C/CO

19
positions, relaxed positions, forces, work
C 0.058 2.810 -2.376 0.152 2.796 -2.359 -3511 3938 -11064 -287
C 0.535 2.512 -1.310 0.525 2.484 -1.122 3887 -2713 12785 1220
C 0.458 0.924 -0.613 0.521 1.084 -0.604 730 8221 2200 691
S 2.074 0.574 -0.436 2.266 0.564 -0.438 4023 2099 -448 376
O -0.255 1.129 0.585 -0.161 1.099 0.635 159 -1326 -289 20
C -0.528 -0.144 1.114 -0.601 -0.085 1.122 -4599 22875 13074 895
C -0.461 -1.127 0.622 -0.515 -1.302 0.576 1086 -26140 -10204 2493
C -1.016 -2.644 1.380 -1.074 -2.491 1.285 -11639 11977 -2981 1395
O -0.166 -3.356 1.766 -0.065 -3.424 1.654 3876 -12571 560 592
H -0.300 2.029 -3.161 -0.186 2.037 -3.052 494 1584 1459 114
H 0.128 3.975 -2.743 0.179 3.816 -2.712 -446 -3130 757 249
H 0.890 3.326 -0.449 0.864 3.239 -0.424 -771 -2278 -2458 78
H 0.043 0.454 -1.338 0.012 0.417 -1.300 -3418 -3581 -4135 41
H 2.095 -0.627 -0.091 2.011 -0.654 0.055 -266 -2840 794 107
H -1.162 0.011 2.110 -1.088 0.066 2.077 1729 -193 -1816 89
H -0.073 -1.460 -0.336 -0.025 -1.479 -0.373 113 542 36 -3
H -1.835 -3.059 0.710 -1.748 -3.048 0.636 1419 76 357 49
H -1.638 -2.234 2.294 -1.647 -2.167 2.159 385 46 -1397 94
H 0.555 -2.996 2.036 0.581 -2.952 2.184 6749 3411 2769 368

Sum of the work: 8581 meV. Energy above the relaxed shape: 8069 meV

CN(/C=C/[Si](C)(C)C)CCC#N

30
positions, relaxed positions, forces, work
C 1.306 -2.490 -0.314 1.306 -2.490 -0.314 -6 15 -42 0
N 0.187 -1.958 0.429 0.187 -1.958 0.429 2 18 -22 0
C -0.270 -0.700 0.086 -0.270 -0.700 0.086 6 23 15 0
C 0.116 0.055 -0.962 0.116 0.055 -0.962 138 136 32 0
Si -0.657 1.688 -1.359 -0.657 1.688 -1.359 -1422 -1138 -556 0
C -1.528 1.606 -3.012 -1.528 1.606 -3.012 -528 -480 39 0
C 0.521 2.966 -1.740 0.675 2.998 -1.453 3016 429 5918 1088
C -1.891 2.140 -0.028 -1.891 2.140 -0.028 176 147 24 0
C 0.123 -2.306 1.829 0.123 -2.306 1.829 -24 12 18 0
C 1.220 -1.623 2.664 1.220 -1.623 2.664 6 -1 15 0
C 1.113 -1.985 4.074 1.113 -1.985 4.074 1 12 -35 0
N 0.992 -2.298 5.181 0.992 -2.298 5.181 -5 -11 24 0
H 2.207 -1.870 -0.226 2.207 -1.870 -0.226 -8 -10 5 0
H 1.045 -2.552 -1.370 1.045 -2.552 -1.370 10 -5 15 0
H 1.528 -3.492 0.046 1.528 -3.492 0.046 -2 -2 3 0
H -1.047 -0.345 0.757 -1.047 -0.345 0.757 5 10 11 0
H 0.907 -0.326 -1.602 0.907 -0.326 -1.602 3 -4 -13 0
H -0.837 1.314 -3.804 -0.837 1.314 -3.804 30 4 37 0
H -1.953 2.575 -3.282 -1.953 2.575 -3.282 28 7 43 0
H -2.339 0.877 -2.992 -2.339 0.877 -2.992 -86 -14 -166 0
H 1.422 2.740 -2.205 1.422 2.740 -2.205 1186 -306 -1621 0
H 1.188 3.106 -0.497 1.188 3.106 -0.497 -1796 -569 -2857 0
H 0.255 3.970 -1.722 0.255 3.970 -1.722 -761 1752 -854 0
H -2.337 3.112 -0.245 -2.337 3.112 -0.245 -1 -9 6 0
H -2.703 1.414 0.034 -2.703 1.414 0.034 41 -20 -51 0
H -1.418 2.206 0.953 -1.418 2.206 0.953 -15 14 24 0
H 0.209 -3.387 1.932 0.209 -3.387 1.932 2 -10 -1 0
H -0.854 -2.016 2.216 -0.854 -2.016 2.216 3 1 -1 0
H 1.136 -0.540 2.568 1.136 -0.540 2.568 -2 1 -4 0
H 2.207 -1.911 2.304 2.207 -1.911 2.304 2 -2 -4 0

Sum of the work: 1088 meV. Energy above the relaxed shape: 1493 meV

CN(C)[C@@H]1CC[C@H]1[SiH3]

23
positions, relaxed positions, forces, work
C 2.059 -0.414 -0.335 2.058 -0.392 -0.479 -4220 2051 -5306 407
N 1.273 0.287 0.571 1.278 0.275 0.547 -1553 967 448 -15
C 1.747 1.603 0.687 1.831 1.587 0.828 1653 -6412 13770 1092
C -0.143 0.426 0.200 -0.103 0.400 0.138 1412 -899 -4595 182
C -1.078 0.968 1.167 -1.097 0.876 1.211 -1852 -5476 67 271
C -2.164 -0.153 0.688 -2.102 -0.175 0.696 4301 949 -1314 118
C -0.905 -0.949 -0.167 -0.921 -0.913 -0.003 159 3414 7237 654
Si -1.358 -1.676 -1.630 -1.269 -1.642 -1.684 5225 401 -3906 345
H 2.999 -0.671 -0.228 3.093 -0.476 -0.150 5067 128 1786 320
H 1.666 -1.346 -0.451 1.670 -1.394 -0.649 -1674 -2652 -649 125
H 1.977 0.086 -1.454 2.044 0.153 -1.437 322 -1018 2141 -5
H 2.835 1.464 1.137 2.851 1.482 1.193 -1663 342 -620 -28
H 1.258 2.082 1.598 1.239 2.081 1.596 256 -244 -1311 -1
H 1.923 2.216 0.068 1.848 2.232 -0.066 1182 7800 -9880 680
H -0.255 1.117 -0.719 -0.193 1.014 -0.776 535 -951 604 48
H -0.811 0.719 2.132 -0.721 0.610 2.199 705 -641 2197 140
H -1.402 1.901 1.182 -1.402 1.920 1.201 -1140 4246 -598 35
H -2.751 0.216 -0.079 -2.799 0.251 -0.026 -1670 890 -1088 27
H -2.655 -0.668 1.429 -2.665 -0.737 1.437 -1128 -1218 1461 54
H -0.526 -1.685 0.567 -0.495 -1.653 0.679 -11 125 -311 -16
H 0.023 -2.196 -2.358 -0.053 -2.176 -2.334 -1683 413 774 77
H -2.164 -2.685 -1.520 -2.257 -2.736 -1.570 -3133 -3817 618 228
H -1.851 -0.735 -2.502 -1.838 -0.586 -2.551 -1091 1602 -1529 150

Sum of the work: 4886 meV. Energy above the relaxed shape: 4798 meV

N[C@@H]1CC[C@@H](c2ccccc2)C1

27
positions, relaxed positions, forces, work
N 1.088 -1.362 2.953 1.079 -1.309 2.964 -132 522 139 15
C 1.618 -1.165 1.600 1.652 -1.122 1.629 1950 1224 1001 74
C 2.005 0.388 1.402 1.995 0.351 1.437 -1327 -2288 167 52
C 0.627 1.027 1.245 0.636 1.033 1.227 935 58 -3872 39
C -0.311 -0.086 0.608 -0.303 -0.057 0.636 1876 -207 4349 65
C -0.879 0.255 -0.605 -0.891 0.289 -0.707 1279 1520 -4718 259
C -2.180 0.263 -0.893 -2.259 0.179 -0.942 -6172 -1480 -1714 348
C -2.797 0.431 -2.236 -2.799 0.469 -2.193 2591 1435 1542 58
C -1.957 0.937 -3.256 -1.972 0.881 -3.230 -1563 -1338 109 51
C -0.598 0.985 -2.986 -0.603 0.999 -3.008 1616 8 1366 -19
C -0.037 0.619 -1.686 -0.071 0.704 -1.761 -4174 836 -3027 220
C 0.549 -1.361 0.559 0.565 -1.335 0.584 1165 2542 1117 56
H 1.776 -1.150 3.680 1.773 -1.113 3.674 -246 -136 -513 -1
H 0.810 -2.321 3.068 0.791 -2.270 3.091 -63 -269 143 -5
H 2.538 -1.803 1.485 2.519 -1.766 1.442 -780 459 -463 26
H 2.530 0.772 2.245 2.553 0.763 2.278 578 262 601 15
H 2.630 0.403 0.528 2.620 0.453 0.546 196 383 -459 4
H 0.298 1.380 2.143 0.237 1.375 2.178 -1150 543 2504 78
H 0.638 1.937 0.570 0.711 1.897 0.570 128 -1006 591 25
H -1.101 -0.244 1.308 -1.123 -0.222 1.332 -540 -238 682 12
H -2.978 -0.082 -0.154 -2.910 -0.139 -0.137 1444 562 -550 28
H -3.865 0.382 -2.383 -3.864 0.376 -2.354 -32 -200 224 4
H -2.393 1.123 -4.271 -2.388 1.109 -4.202 681 5 1062 38
H 0.060 1.362 -3.790 0.050 1.320 -3.809 -158 -355 695 2
H 0.956 0.783 -1.595 0.997 0.800 -1.600 3042 134 526 62
H 1.049 -1.390 -0.360 1.027 -1.429 -0.400 424 -497 -1574 37
H -0.002 -2.187 0.785 -0.020 -2.239 0.760 -1565 -2474 74 77

Sum of the work: 1621 meV. Energy above the relaxed shape: 1609 meV